Bond strengths, calculated (isolated molecules, 298.15 K, from a machine-learned potential, ±0.6 kcal/mol)

CSc1ccc2ccc(C(C)=O)cc2n1:

| bond | radicals formed | bond dissociation enthalpy (kcal/mol) |
| --- | --- | --- |
| C-S | methyl radical ([CH3]) + CC(=O)c1ccc2ccc([S])nc2c1 | 75.4 |
| C-S | C[S] + CC(=O)c1ccc2cc[c]nc2c1 | 84.9 |
| C-C | CSc1ccc2ccc([C]=O)cc2n1 + methyl radical ([CH3]) | 85.3 |
| C-H | [CH2]Sc1ccc2ccc(C(C)=O)cc2n1 + hydrogen atom ([H]) | 94.7 |
| C-H | [CH2]C(=O)c1ccc2ccc(SC)nc2c1 + hydrogen atom ([H]) | 96.6 |
| C-C | CSc1ccc2cc[c]cc2n1 + acetyl radical (C[C]=O) | 98.1 |
| C-H | CSc1c[c]c2ccc(C(C)=O)cc2n1 + hydrogen atom ([H]) | 112.7 |
| C-H | CSc1ccc2[c]cc(C(C)=O)cc2n1 + hydrogen atom ([H]) | 112.8 |
| C-H | CSc1ccc2c[c]c(C(C)=O)cc2n1 + hydrogen atom ([H]) | 113.3 |
| C-H | CSc1[c]cc2ccc(C(C)=O)cc2n1 + hydrogen atom ([H]) | 113.7 |
| C-H | CSc1ccc2ccc(C(C)=O)[c]c2n1 + hydrogen atom ([H]) | 113.9 |

CSc1ccc2ccc(C(F)(F)F)nc2c1:

| bond | radicals formed | bond dissociation enthalpy (kcal/mol) |
| --- | --- | --- |
| C-S | methyl radical ([CH3]) + FC(F)(F)c1ccc2ccc([S])cc2n1 | 69.7 |
| C-S | C[S] + FC(F)(F)c1ccc2cc[c]cc2n1 | 87.8 |
| C-H | [CH2]Sc1ccc2ccc(C(F)(F)F)nc2c1 + hydrogen atom ([H]) | 94.9 |
| C-C | CSc1ccc2cc[c]nc2c1 + F[C](F)F | 102.9 |
| C-H | CSc1ccc2[c]cc(C(F)(F)F)nc2c1 + hydrogen atom ([H]) | 113.1 |
| C-H | CSc1c[c]c2ccc(C(F)(F)F)nc2c1 + hydrogen atom ([H]) | 113.2 |
| C-H | CSc1[c]cc2ccc(C(F)(F)F)nc2c1 + hydrogen atom ([H]) | 113.7 |
| C-H | CSc1ccc2c[c]c(C(F)(F)F)nc2c1 + hydrogen atom ([H]) | 114.6 |
| C-H | CSc1[c]c2nc(C(F)(F)F)ccc2cc1 + hydrogen atom ([H]) | 114.9 |
| C-F | CSc1ccc2ccc([C](F)F)nc2c1 + fluorine atom ([F]) | 117.7 |

CSc1ccc2ccc(C(N)=O)cc2n1:

| bond | radicals formed | bond dissociation enthalpy (kcal/mol) |
| --- | --- | --- |
| C-S | methyl radical ([CH3]) + NC(=O)c1ccc2ccc([S])nc2c1 | 75.4 |
| C-S | C[S] + NC(=O)c1ccc2cc[c]nc2c1 | 84.9 |
| C-H | [CH2]Sc1ccc2ccc(C(N)=O)cc2n1 + hydrogen atom ([H]) | 94.7 |
| C-N | CSc1ccc2ccc([C]=O)cc2n1 + amino radical ([NH2]) | 98.3 |
| C-C | CSc1ccc2cc[c]cc2n1 + N[C]=O | 100.7 |
| N-H | CSc1ccc2ccc(C([NH])=O)cc2n1 + hydrogen atom ([H]) | 110.7 |
| C-H | CSc1ccc2c[c]c(C(N)=O)cc2n1 + hydrogen atom ([H]) | 112.1 |
| C-H | CSc1c[c]c2ccc(C(N)=O)cc2n1 + hydrogen atom ([H]) | 112.7 |
| C-H | CSc1ccc2ccc(C(N)=O)[c]c2n1 + hydrogen atom ([H]) | 112.8 |
| C-H | CSc1ccc2[c]cc(C(N)=O)cc2n1 + hydrogen atom ([H]) | 113.0 |
| C-H | CSc1[c]cc2ccc(C(N)=O)cc2n1 + hydrogen atom ([H]) | 113.7 |

CSc1ccc2ccc(C(N)=O)nc2c1:

| bond | radicals formed | bond dissociation enthalpy (kcal/mol) |
| --- | --- | --- |
| C-S | methyl radical ([CH3]) + NC(=O)c1ccc2ccc([S])cc2n1 | 69.0 |
| C-S | C[S] + NC(=O)c1ccc2cc[c]cc2n1 | 87.7 |
| C-H | [CH2]Sc1ccc2ccc(C(N)=O)nc2c1 + hydrogen atom ([H]) | 94.7 |
| C-C | CSc1ccc2cc[c]nc2c1 + N[C]=O | 98.9 |
| C-N | CSc1ccc2ccc([C]=O)nc2c1 + amino radical ([NH2]) | 104.6 |
| C-H | CSc1ccc2[c]cc(C(N)=O)nc2c1 + hydrogen atom ([H]) | 112.6 |
| C-H | CSc1c[c]c2ccc(C(N)=O)nc2c1 + hydrogen atom ([H]) | 113.1 |
| C-H | CSc1[c]cc2ccc(C(N)=O)nc2c1 + hydrogen atom ([H]) | 113.7 |
| C-H | CSc1[c]c2nc(C(N)=O)ccc2cc1 + hydrogen atom ([H]) | 114.4 |
| C-H | CSc1ccc2c[c]c(C(N)=O)nc2c1 + hydrogen atom ([H]) | 115.9 |
| N-H | CSc1ccc2ccc(C([NH])=O)nc2c1 + hydrogen atom ([H]) | 116.8 |

CSc1ccc2ccc(C)cc2n1:

| bond | radicals formed | bond dissociation enthalpy (kcal/mol) |
| --- | --- | --- |
| C-S | methyl radical ([CH3]) + Cc1ccc2ccc([S])nc2c1 | 74.9 |
| C-S | C[S] + Cc1ccc2cc[c]nc2c1 | 84.6 |
| C-H | [CH2]c1ccc2ccc(SC)nc2c1 + hydrogen atom ([H]) | 89.2 |
| C-H | [CH2]Sc1ccc2ccc(C)cc2n1 + hydrogen atom ([H]) | 94.6 |
| C-C | CSc1ccc2cc[c]cc2n1 + methyl radical ([CH3]) | 103.7 |
| C-H | CSc1c[c]c2ccc(C)cc2n1 + hydrogen atom ([H]) | 112.4 |
| C-H | CSc1ccc2[c]cc(C)cc2n1 + hydrogen atom ([H]) | 112.7 |
| C-H | CSc1ccc2c[c]c(C)cc2n1 + hydrogen atom ([H]) | 112.9 |
| C-H | CSc1[c]cc2ccc(C)cc2n1 + hydrogen atom ([H]) | 113.6 |
| C-H | CSc1ccc2ccc(C)[c]c2n1 + hydrogen atom ([H]) | 114.7 |

CSc1ccc2ccc(C)nc2c1:

| bond | radicals formed | bond dissociation enthalpy (kcal/mol) |
| --- | --- | --- |
| C-S | methyl radical ([CH3]) + Cc1ccc2ccc([S])cc2n1 | 68.4 |
| C-S | C[S] + Cc1ccc2cc[c]cc2n1 | 87.4 |
| C-H | [CH2]c1ccc2ccc(SC)cc2n1 + hydrogen atom ([H]) | 90.7 |
| C-H | [CH2]Sc1ccc2ccc(C)nc2c1 + hydrogen atom ([H]) | 94.5 |
| C-C | CSc1ccc2cc[c]nc2c1 + methyl radical ([CH3]) | 99.1 |
| C-H | CSc1ccc2[c]cc(C)nc2c1 + hydrogen atom ([H]) | 112.3 |
| C-H | CSc1c[c]c2ccc(C)nc2c1 + hydrogen atom ([H]) | 112.7 |
| C-H | CSc1ccc2c[c]c(C)nc2c1 + hydrogen atom ([H]) | 112.8 |
| C-H | CSc1[c]cc2ccc(C)nc2c1 + hydrogen atom ([H]) | 113.6 |
| C-H | CSc1[c]c2nc(C)ccc2cc1 + hydrogen atom ([H]) | 114.5 |